# Enthalpies of isomers of C10H14FNS, calculated (gas phase, 298.15 K, ±0.6 kcal/mol)

isomer: enthalpy above the lowest of these (kcal/mol)
- CSC[C@H](CN)c1ccc(F)cc1: 1.3
- CS[C@H](CN)Cc1ccc(F)cc1: 0.0